Computed conformers (gas phase, atoms numbered as in the SMILES, hydrogens last, ±0.4 kJ/mol)

**C[S@@](=O)c1cccc(CC(N)=O)c1**

conformer: shape, energy above the lowest (kJ/mol)
- 1: C1-S2-C4-C5 80°; C7-C8-C9-C10 86°; C8-C9-C10-N11 22°; C9-C10-N11-H22 177°, 0.0
- 2: C1-S2-C4-C5 82°; C7-C8-C9-C10 70°; C8-C9-C10-N11 74°; C9-C10-N11-H22 -14°, 0.6
- 3: C1-S2-C4-C5 -107°; C7-C8-C9-C10 93°; C8-C9-C10-N11 -22°; C9-C10-N11-H22 7°, 1.0
- 4: C1-S2-C4-C5 75°; C7-C8-C9-C10 -72°; C8-C9-C10-N11 -90°; C9-C10-N11-H22 10°, 1.4
- 5: C1-S2-C4-C5 71°; C7-C8-C9-C10 -77°; C8-C9-C10-N11 -60°; C9-C10-N11-H22 173°, 2.1

**CSCc1cccc(C(F)F)c1**

- 1: C1-S2-C3-C4 61°; S2-C3-C4-C5 68°; C7-C8-C9-F10 -151°, 0.0
- 2: C1-S2-C3-C4 -62°; S2-C3-C4-C5 109°; C7-C8-C9-F10 28°, 0.7
- 3: C1-S2-C3-C4 180°; S2-C3-C4-C5 92°; C7-C8-C9-F10 31°, 4.7

**CSCc1cccc([C@@H]2CO2)c1**

- 1: C1-S2-C3-C4 -59°; S2-C3-C4-C5 -63°; C7-C8-C9-C10 -131°, 0.0
- 2: C1-S2-C3-C4 62°; S2-C3-C4-C5 74°; C7-C8-C9-C10 -130°, 0.3
- 3: C1-S2-C3-C4 -59°; S2-C3-C4-C5 119°; C7-C8-C9-C10 48°, 0.4
- 4: C1-S2-C3-C4 62°; S2-C3-C4-C5 -109°; C7-C8-C9-C10 47°, 0.6
- 5: C1-S2-C3-C4 61°; S2-C3-C4-C5 70°; C7-C8-C9-C10 49°, 1.0

**CSCc1cccc(N(C)C)c1**

- 1: C1-S2-C3-C4 -59°; S2-C3-C4-C5 113°; C7-C8-N9-C10 -17°, 0.0
- 2: C1-S2-C3-C4 59°; S2-C3-C4-C5 68°; C7-C8-N9-C10 161°, 1.1
- 3: C1-S2-C3-C4 60°; S2-C3-C4-C5 -109°; C7-C8-N9-C10 47°, 1.9
- 4: C1-S2-C3-C4 -61°; S2-C3-C4-C5 -72°; C7-C8-N9-C10 139°, 2.6
- 5: C1-S2-C3-C4 -180°; S2-C3-C4-C5 91°; C7-C8-N9-C10 21°, 5.9

**CSCc1cccc(N[N+](=O)[O-])c1**

- 1: C1-S2-C3-C4 64°; S2-C3-C4-C5 76°; C7-C8-N9-N10 -115°; C8-N9-N10-O11 155°, 0.0
- 2: C1-S2-C3-C4 -61°; S2-C3-C4-C5 113°; C7-C8-N9-N10 64°; C8-N9-N10-O11 154°, 1.6
- 3: C1-S2-C3-C4 61°; S2-C3-C4-C5 -115°; C7-C8-N9-N10 64°; C8-N9-N10-O11 -27°, 1.8
- 4: C1-S2-C3-C4 63°; S2-C3-C4-C5 67°; C7-C8-N9-N10 121°; C8-N9-N10-O11 29°, 1.9
- 5: C1-S2-C3-C4 -63°; S2-C3-C4-C5 109°; C7-C8-N9-N10 119°; C8-N9-N10-O11 -154°, 2.8

**CSCc1cccc(S)c1**

- 1: C1-S2-C3-C4 -60°; S2-C3-C4-C5 114°; C7-C8-S9-H19 -176°, 0.0
- 2: C1-S2-C3-C4 -61°; S2-C3-C4-C5 -67°; C7-C8-S9-H19 2°, 0.3
- 3: C1-S2-C3-C4 61°; S2-C3-C4-C5 68°; C7-C8-S9-H19 177°, 0.6
- 4: C1-S2-C3-C4 61°; S2-C3-C4-C5 -114°; C7-C8-S9-H19 -3°, 0.6